# Vibrations (calculated, gas phase, harmonic)

## C#C[C@H]1CC[C@@H]1C, C7H10

Frequencies (harmonic, cm-1): 111, 140, 211, 231, 292, 394, 493, 515, 581, 639, 643, 771, 800, 905, 929, 950, 954, 1044, 1073, 1135, 1157, 1165, 1224, 1246, 1261, 1271, 1277, 1354, 1393, 1418, 1489, 1502, 1503, 1509, 2167, 3029, 3049, 3056, 3066, 3077, 3105, 3109, 3124, 3141, 3464
Zero-point energy: 4.028 eV
Entropy at 298.15 K (vibrations below 60 cm^-1 counted as 60): 349.8 J/(mol K)
Rotational constants (GHz): 4.193, 2.064, 1.505

## OCc1cc2ccc(C(F)(F)F)cc2o1, C10H7F3O2

Frequencies (harmonic, cm-1): 11, 60, 69, 113, 148, 207, 248, 264, 285, 307, 369, 392, 425, 449, 481, 548, 552, 588, 651, 674, 677, 738, 765, 774, 815, 844, 855, 899, 919, 968, 972, 990, 1063, 1071, 1148, 1158, 1176, 1200, 1207, 1213, 1256, 1306, 1343, 1364, 1378, 1388, 1418, 1470, 1500, 1539, 1630, 1654, 1674, 3032, 3131, 3197, 3211, 3231, 3263, 3838
Zero-point energy: 4.222 eV
Entropy at 298.15 K (vibrations below 60 cm^-1 counted as 60): 465.3 J/(mol K)
Rotational constants (GHz): 1.633, 0.281, 0.254

## C[Si](C)(C)C(=O)CC(=O)c1ccc(Cl)cc1, C12H15ClO2Si

Frequencies (harmonic, cm-1): 12, 35, 51, 57, 86, 106, 118, 134, 140, 166, 177, 180, 198, 206, 209, 256, 296, 317, 331, 385, 415, 447, 479, 505, 551, 569, 629, 636, 660, 689, 704, 710, 716, 757, 769, 777, 806, 850, 860, 870, 874, 880, 937, 984, 1000, 1014, 1034, 1092, 1119, 1127, 1177, 1202, 1237, 1289, 1290, 1297, 1310, 1320, 1333, 1431, 1455, 1460, 1461, 1469, 1469, 1474, 1482, 1529, 1614, 1639, 1682, 1728, 3027, 3028, 3034, 3066, 3108, 3111, 3116, 3120, 3121, 3127, 3136, 3200, 3204, 3217, 3218
Zero-point energy: 6.515 eV
Entropy at 298.15 K (vibrations below 60 cm^-1 counted as 60): 582.6 J/(mol K)
Rotational constants (GHz): 0.909, 0.195, 0.185

## OC[C@H]1CCC[C@@H]1C1CC1, C9H16O

Frequencies (harmonic, cm-1): 29, 79, 94, 140, 160, 209, 232, 281, 300, 398, 449, 506, 615, 635, 763, 792, 816, 832, 888, 907, 920, 930, 956, 977, 986, 1028, 1044, 1051, 1074, 1104, 1134, 1138, 1150, 1159, 1172, 1205, 1222, 1228, 1253, 1260, 1277, 1296, 1308, 1322, 1330, 1344, 1368, 1402, 1448, 1451, 1474, 1494, 1501, 1517, 1520, 1525, 2995, 3009, 3021, 3034, 3045, 3054, 3065, 3089, 3099, 3116, 3134, 3139, 3145, 3226, 3238, 3864
Zero-point energy: 6.445 eV
Entropy at 298.15 K (vibrations below 60 cm^-1 counted as 60): 421.1 J/(mol K)
Rotational constants (GHz): 1.667, 1.172, 0.779

## C=CC1CCN(CC)CC1, C9H17N

Frequencies (harmonic, cm-1): 62, 75, 98, 175, 222, 242, 266, 290, 318, 359, 422, 457, 486, 500, 584, 680, 780, 811, 824, 857, 932, 951, 954, 972, 1003, 1022, 1028, 1060, 1099, 1109, 1129, 1139, 1180, 1183, 1207, 1225, 1275, 1282, 1305, 1318, 1329, 1332, 1350, 1375, 1381, 1396, 1402, 1419, 1437, 1465, 1478, 1491, 1494, 1501, 1502, 1510, 1522, 1692, 2892, 2897, 2919, 3009, 3031, 3034, 3047, 3063, 3073, 3084, 3087, 3097, 3122, 3128, 3130, 3144, 3234
Zero-point energy: 6.754 eV
Entropy at 298.15 K (vibrations below 60 cm^-1 counted as 60): 419.6 J/(mol K)
Rotational constants (GHz): 3.721, 0.646, 0.585

## CN(C)[C@H]1NOCCC[C@@H]1S(=O)(=O)Nc1ccc2nnsc2c1, C13H19N5O3S2

Frequencies (harmonic, cm-1): 14, 23, 36, 68, 98, 110, 123, 138, 163, 189, 200, 218, 239, 252, 260, 266, 277, 288, 300, 326, 337, 360, 373, 388, 406, 432, 435, 478, 499, 512, 519, 535, 561, 566, 569, 596, 632, 659, 705, 732, 753, 774, 778, 812, 830, 831, 860, 880, 895, 905, 916, 950, 956, 964, 970, 970, 1034, 1066, 1073, 1079, 1092, 1114, 1123, 1136, 1149, 1172, 1192, 1198, 1199, 1231, 1242, 1253, 1257, 1278, 1290, 1300, 1306, 1331, 1345, 1367, 1369, 1388, 1395, 1398, 1412, 1419, 1444, 1452, 1472, 1480, 1484, 1485, 1490, 1495, 1499, 1503, 1510, 1521, 1526, 1602, 1653, 2955, 2998, 3030, 3048, 3058, 3065, 3074, 3079, 3081, 3088, 3111, 3119, 3128, 3140, 3182, 3216, 3239, 3493, 3508
Zero-point energy: 9.135 eV
Entropy at 298.15 K (vibrations below 60 cm^-1 counted as 60): 617.8 J/(mol K)
Rotational constants (GHz): 0.351, 0.148, 0.145